A distorted molecule, calculated positions (Å) and forces (kcal/mol/Å, ±0.2). Atoms in the order of the SMILES, hydrogens last

## C/C(=C/N(C)C)Cc1ccccc1

Energy above the relaxed shape: 13.0 kcal/mol

atom x y z Fx Fy Fz
C1 1.714 1.589 0.076 0.8 38.8 -22.0
C2 0.503 0.900 0.567 18.6 -36.0 84.6
C3 0.523 0.309 1.857 -17.7 52.6 -111.2
N4 -0.582 -0.293 2.398 -34.1 -26.2 29.3
C5 -0.190 -1.301 3.378 34.9 25.1 10.2
C6 -1.545 0.642 2.995 -10.0 -5.3 -11.5
C7 -0.664 0.783 -0.314 9.6 -3.4 -41.2
C8 -0.313 0.035 -1.620 2.0 -18.1 10.2
C9 -0.024 -1.350 -1.593 -6.9 16.7 11.1
C10 0.316 -2.021 -2.766 -10.0 -6.8 18.7
C11 0.337 -1.346 -3.951 15.2 6.1 -36.4
C12 0.092 0.022 -3.988 8.3 -12.9 -54.0
C13 -0.239 0.675 -2.859 -14.7 47.1 38.8
H14 2.519 1.529 0.796 3.8 2.4 3.4
H15 2.070 1.149 -0.872 -3.7 4.2 6.5
H16 1.498 2.706 -0.145 8.4 -38.2 7.8
H17 1.368 0.407 2.455 38.6 2.9 22.3
H18 0.341 -0.834 4.277 -10.3 -9.7 -21.1
H19 0.495 -2.015 2.919 -1.9 1.5 0.8
H20 -1.031 -1.811 3.755 -25.0 -14.2 7.3
H21 -2.428 0.100 3.384 12.0 3.1 -5.5
H22 -1.892 1.330 2.212 3.2 -2.4 8.5
H23 -1.100 1.204 3.818 1.6 4.3 2.6
H24 -1.421 0.252 0.199 -21.5 -12.0 10.0
H25 -1.033 1.764 -0.604 -2.9 4.3 1.6
H26 -0.101 -1.882 -0.641 3.0 3.4 -7.0
H27 0.493 -3.079 -2.762 2.9 -6.6 3.4
H28 0.622 -1.843 -4.885 -4.7 1.3 10.6
H29 0.156 0.555 -4.960 -2.1 -9.0 19.4
H30 -0.453 1.755 -2.913 2.6 -12.8 2.8

Bond to hydrogen, length, relaxed length, force on H away from its neighbour:
C1–H14 1.082 1.089 5.0
C1–H15 1.104 1.092 -8.4
C1–H16 1.159 1.092 -39.9
C3–H17 1.040 1.092 44.5
C5–H18 1.144 1.101 -25.3
C5–H19 1.091 1.088 -2.5
C5–H20 1.053 1.088 29.4
C6–H21 1.107 1.090 -13.0
C6–H22 1.099 1.087 -8.6
C6–H23 1.091 1.100 4.8
C7–H24 1.057 1.090 26.3
C7–H25 1.087 1.094 4.4
C9–H26 1.093 1.083 -8.0
C10–H27 1.073 1.081 7.0
C11–H28 1.096 1.082 -10.8
C12–H29 1.110 1.081 -21.4
C13–H30 1.102 1.083 -13.2